Calculated positions (Å) and forces (kcal/mol/Å, ±0.2), a distorted molecule. Atoms in the order of the SMILES, hydrogens last

C[S@](=O)CN(C=O)CCc1ccccc1:

Energy above the relaxed shape: 15.6 kcal/mol

C1: at (-0.446, 2.261, -1.728); force (-0.2, 0.1, -0.6)
S2: at (1.246, 2.568, -1.237); force (-0.2, 0.6, 0.3)
O3: at (2.031, 1.367, -1.627); force (0.2, -0.4, -0.1)
C4: at (0.994, 2.518, 0.574); force (-0.2, -0.7, -0.2)
N5: at (0.366, 1.351, 1.129); force (-0.4, 0.6, -0.3)
C6: at (-0.974, 1.409, 1.383); force (0.1, 0.3, 0.1)
O7: at (-1.694, 2.336, 1.071); force (0.5, -0.5, 0.0)
C8: at (1.172, 0.267, 1.679); force (0.1, 0.2, 0.5)
C9: at (1.578, -0.804, 0.670); force (-0.7, -0.9, 0.9)
C10: at (0.388, -1.522, 0.091); force (-8.0, -5.4, -1.8)
C11: at (0.053, -1.371, -1.253); force (0.7, 0.5, -0.4)
C12: at (-1.064, -2.013, -1.782); force (0.9, -2.8, 10.9)
C13: at (-1.858, -2.817, -0.971); force (-12.0, -23.2, 49.2)
C14: at (-1.600, -3.055, 0.446); force (145.6, 151.0, -151.7)
C15: at (-0.413, -2.336, 0.895); force (-44.8, -34.7, 7.9)
H16: at (-0.446, 2.266, -2.816); force (0.0, 0.0, 0.6)
H17: at (-1.088, 3.043, -1.330); force (0.2, -0.2, -0.1)
H18: at (-0.754, 1.287, -1.355); force (-0.1, -0.2, 0.1)
H19: at (1.998, 2.626, 0.982); force (0.2, 0.1, 0.1)
H20: at (0.395, 3.399, 0.806); force (-0.2, 0.3, 0.0)
H21: at (-1.341, 0.516, 1.905); force (0.0, 0.1, 0.0)
H22: at (2.062, 0.707, 2.132); force (-0.1, 0.0, -0.2)
H23: at (0.593, -0.187, 2.484); force (0.0, -0.2, -0.1)
H24: at (2.222, -1.514, 1.195); force (0.0, 0.0, 0.0)
H25: at (2.157, -0.346, -0.130); force (-0.3, -0.2, 0.0)
H26: at (0.677, -0.743, -1.877); force (-0.1, 0.0, -0.1)
H27: at (-1.309, -1.888, -2.827); force (-1.2, -1.0, 0.7)
H28: at (-2.724, -3.316, -1.381); force (-1.1, 0.9, -5.7)
H29: at (-2.135, -3.610, 1.004); force (-84.1, -87.4, 87.9)
H30: at (-0.158, -2.478, 1.938); force (5.0, 3.0, 2.1)